## Calculated bonds broken and formed (isolated molecules, 298.15 K, bond dissociation enthalpies in kJ/mol, from a machine-learned potential, ±1.9 kJ/mol)

CC1(Cc2ccccc2)OCCO1 + hydrogen, [H][H] → CC1(C)OCCO1 + benzene, c1ccccc1; broken C-C in CC1(Cc2ccccc2)OCCO1 446, H-H in hydrogen, [H][H] 435; formed C-H in CC1(C)OCCO1 435, C-H in benzene, c1ccccc1 471; ΔH 881 - 906 = -25 kJ/mol

CC1(Cl)OCCO1 + hydrogen chloride, Cl → chloromethane, CCl + ClC1OCCO1; broken C-C in CC1(Cl)OCCO1 390, Cl-H in hydrogen chloride, Cl 431; formed C-Cl in chloromethane, CCl 350, C-H in ClC1OCCO1 409; ΔH 821 - 759 = 62 kJ/mol

CC1(O)OCCO1 + methane, C → methanol, CO + CC1OCCO1; broken O-C in CC1(O)OCCO1 425, C-H in methane, C 438; formed O-C in methanol, CO 384, C-H in CC1OCCO1 391; ΔH 863 - 775 = 88 kJ/mol